Computed positions (Å) and forces (eV/Å, ±0.009), one bond to hydrogen stretched or pressed. Atoms in the order of the SMILES, hydrogens last

molecule                        bond     relaxed length (Å)  length (Å)  force on H, away from its neighbour (eV/Å)  energy above the relaxed shape (eV)
C=C(C)[C@@H]1CC[C@H](P(C)C)CC1  C9–H26   1.09                1.20        -2.66                                       0.16
CO/C=C\[C@H](O)S                C3–H11   1.08                0.95        6.55                                        0.37
C=CC[C@H](Cl)CC[SiH3]           C3–H13   1.09                1.21        -2.58                                       0.16
CN(C)[C@H]1C(=O)OC[C@@H]1S      C1–H13   1.08                1.19        -2.63                                       0.16
CO/C(C[S@](C)=O)=N/Cc1ccco1     C12–H26  1.07                0.99        3.98                                        0.16
NC[C@H](O)C(=O)CO               O4–H14   0.97                1.16        -4.79                                       0.58
C#CC=C=CO                       C5–H9    1.08                0.99        3.92                                        0.16

C=C(C)[C@@H]1CC[C@H](P(C)C)CC1

{"atoms": ["C", "C", "C", "C", "C", "C", "C", "P", "C", "C", "C", "C", "H", "H", "H", "H", "H", "H", "H", "H", "H", "H", "H", "H", "H", "H", "H", "H", "H", "H", "H", "H", "H"],
 "positions": [[-1.0, -1.04, -3.7], [-1.38, -0.25, -2.7], [-2.55, 0.68, -2.83], [-0.64, -0.26, -1.38], [-1.56, -0.39, -0.17], [-0.74, -0.67, 1.1], [0.62, 0.05, 1.08], [1.17, 0.41, 2.81], [1.36, -1.31, 3.42], [2.95, 0.78, 2.51], [0.51, 1.33, 0.25], [0.23, 1.0, -1.22], [-0.17, -1.72, -3.6], [-1.52, -1.03, -4.65], [-2.94, 0.67, -3.84], [-2.28, 1.7, -2.57], [-3.36, 0.38, -2.15], [0.02, -1.13, -1.39], [-2.12, 0.54, -0.05], [-2.29, -1.19, -0.32], [-0.57, -1.75, 1.19], [-1.31, -0.37, 1.97], [1.38, -0.6, 0.62], [1.94, -1.93, 2.73], [1.86, -1.29, 4.39], [0.28, -1.81, 3.58], [3.47, 0.82, 3.47], [3.43, 0.02, 1.89], [3.06, 1.75, 2.04], [1.42, 1.93, 0.33], [-0.3, 1.94, 0.67], [-0.26, 1.85, -1.7], [1.17, 0.85, -1.75]],
 "forces": [[-0.01, -0.01, -0.02], [0.01, 0.02, 0.03], [-0.01, 0.0, -0.02], [-0.01, 0.0, 0.0], [0.01, 0.01, 0.0], [0.01, 0.01, -0.05], [0.0, 0.0, 0.02], [-0.08, -0.02, 0.0], [-2.17, -0.94, 0.32], [0.02, -0.02, 0.02], [-0.01, 0.02, -0.01], [-0.02, 0.0, 0.01], [0.0, 0.0, 0.0], [0.01, 0.0, 0.0], [0.0, 0.0, 0.0], [0.0, 0.0, 0.01], [0.01, 0.0, 0.0], [0.01, 0.0, 0.01], [-0.01, 0.0, 0.0], [0.0, -0.01, 0.0], [0.0, -0.01, 0.01], [-0.01, 0.0, 0.02], [0.0, 0.0, 0.0], [-0.07, -0.06, -0.01], [-0.08, -0.05, 0.02], [2.4, 1.09, -0.33], [0.0, 0.01, 0.0], [0.0, -0.01, -0.01], [-0.01, 0.0, 0.0], [-0.01, -0.01, 0.0], [0.01, -0.01, -0.01], [0.01, 0.0, 0.0], [0.01, 0.0, -0.01]]}

CO/C=C\[C@H](O)S

{"atoms": ["C", "O", "C", "C", "C", "O", "S", "H", "H", "H", "H", "H", "H", "H", "H"],
 "positions": [[-0.02, 2.16, 1.29], [-0.15, 1.06, 0.4], [-0.13, -0.15, 1.02], [0.04, -1.29, 0.34], [0.28, -1.37, -1.14], [1.04, -0.33, -1.67], [-1.38, -1.52, -1.92], [-0.13, 3.06, 0.69], [-0.8, 2.13, 2.05], [0.96, 2.16, 1.77], [-0.27, -0.14, 1.96], [-0.02, -2.22, 0.89], [0.82, -2.29, -1.37], [0.68, 0.49, -1.31], [-0.92, -1.77, -3.15]],
 "forces": [[-0.01, -0.01, 0.01], [0.03, 0.07, -0.16], [0.95, -0.19, -6.26], [0.01, 0.06, -0.12], [0.01, -0.04, 0.02], [-0.01, -0.01, 0.01], [0.01, 0.0, -0.02], [0.0, -0.01, 0.02], [0.01, 0.01, 0.01], [-0.01, 0.0, 0.0], [-0.97, 0.1, 6.48], [0.0, 0.0, 0.01], [0.0, 0.01, 0.0], [-0.01, 0.01, 0.0], [-0.01, 0.0, 0.01]]}

C=CC[C@H](Cl)CC[SiH3]

{"atoms": ["C", "C", "C", "C", "Cl", "C", "C", "Si", "H", "H", "H", "H", "H", "H", "H", "H", "H", "H", "H", "H", "H"],
 "positions": [[1.42, 1.39, -2.47], [0.59, 1.87, -1.54], [0.89, 1.91, -0.07], [-0.12, 1.11, 0.73], [0.18, 1.41, 2.48], [-0.06, -0.39, 0.45], [-1.13, -1.2, 1.17], [-1.08, -3.02, 0.74], [2.39, 0.99, -2.2], [1.16, 1.4, -3.51], [-0.37, 2.27, -1.85], [1.9, 1.52, 0.12], [0.87, 3.05, 0.32], [-1.12, 1.48, 0.55], [0.94, -0.74, 0.72], [-0.15, -0.51, -0.63], [-2.12, -0.81, 0.92], [-1.02, -1.09, 2.25], [0.24, -3.59, 1.1], [-1.28, -3.2, -0.71], [-2.13, -3.76, 1.46]],
 "forces": [[-0.01, 0.02, 0.04], [0.01, 0.08, 0.03], [-0.07, 2.15, 0.69], [-0.03, 0.13, 0.05], [0.0, -0.01, 0.01], [0.04, 0.0, -0.03], [-0.02, 0.03, -0.01], [0.0, 0.0, -0.03], [0.0, 0.0, 0.0], [0.0, -0.01, 0.0], [0.0, 0.0, 0.01], [0.0, 0.1, 0.03], [0.07, -2.44, -0.83], [0.0, 0.0, 0.0], [0.0, 0.0, 0.0], [0.0, -0.01, 0.02], [0.01, 0.0, 0.0], [0.0, 0.0, 0.01], [0.0, 0.0, 0.0], [0.0, -0.01, 0.01], [0.0, 0.0, 0.01]]}

CN(C)[C@H]1C(=O)OC[C@@H]1S

{"atoms": ["C", "N", "C", "C", "C", "O", "O", "C", "C", "S", "H", "H", "H", "H", "H", "H", "H", "H", "H", "H", "H"],
 "positions": [[-0.68, -2.04, -0.9], [-0.81, -0.64, -0.52], [-0.98, 0.21, -1.69], [0.25, -0.21, 0.36], [1.61, 0.1, -0.28], [2.11, -0.38, -1.25], [2.23, 1.07, 0.45], [1.39, 1.44, 1.57], [-0.02, 1.06, 1.14], [-1.13, 0.85, 2.55], [0.19, -2.22, -1.54], [-1.58, -2.33, -1.44], [-0.6, -2.71, 0.08], [-1.16, 1.24, -1.4], [-0.12, 0.17, -2.37], [-1.87, -0.13, -2.23], [0.43, -1.01, 1.08], [1.53, 2.51, 1.74], [1.7, 0.88, 2.45], [-0.41, 1.83, 0.48], [-2.08, 0.25, 1.82]],
 "forces": [[0.15, -1.24, 1.96], [0.01, -0.12, 0.08], [0.02, 0.01, 0.0], [0.03, 0.0, 0.0], [-0.01, 0.02, 0.03], [0.01, -0.01, -0.02], [0.0, -0.01, 0.0], [-0.02, 0.03, -0.02], [0.0, 0.02, -0.02], [-0.01, 0.0, -0.01], [0.03, -0.06, 0.09], [0.0, -0.05, 0.07], [-0.19, 1.46, -2.18], [0.01, -0.02, 0.0], [-0.01, 0.0, 0.0], [-0.02, 0.0, -0.01], [-0.01, 0.01, -0.01], [0.0, -0.02, 0.0], [0.01, -0.01, 0.02], [0.01, -0.01, 0.01], [0.01, 0.0, 0.01]]}

CO/C(C[S@](C)=O)=N/Cc1ccco1

{"atoms": ["C", "O", "C", "C", "S", "C", "O", "N", "C", "C", "C", "C", "C", "O", "H", "H", "H", "H", "H", "H", "H", "H", "H", "H", "H", "H", "H"],
 "positions": [[-2.66, 1.52, -0.31], [-1.9, 0.63, -1.13], [-0.84, 0.05, -0.52], [-0.14, -0.87, -1.48], [-0.64, -2.62, -1.38], [-2.42, -2.38, -1.42], [-0.31, -3.1, -0.02], [-0.57, 0.31, 0.69], [0.59, -0.32, 1.32], [1.78, 0.56, 1.25], [2.47, 1.28, 2.17], [3.53, 1.94, 1.46], [3.39, 1.57, 0.17], [2.33, 0.73, 0.01], [-3.45, 1.9, -0.95], [-3.07, 0.99, 0.55], [-2.03, 2.33, 0.05], [-0.35, -0.55, -2.5], [0.93, -0.87, -1.32], [-2.85, -3.38, -1.4], [-2.71, -1.82, -0.53], [-2.7, -1.85, -2.33], [0.35, -0.47, 2.37], [0.81, -1.31, 0.9], [2.25, 1.33, 3.22], [4.22, 2.54, 1.83], [3.94, 1.8, -0.73]],
 "forces": [[0.01, -0.02, -0.01], [0.01, 0.0, 0.01], [-0.02, 0.01, 0.0], [0.01, 0.01, -0.03], [0.0, 0.01, 0.01], [-0.01, 0.0, -0.01], [0.0, -0.01, 0.0], [0.0, 0.0, 0.01], [0.02, 0.02, 0.0], [-0.02, -0.02, 0.0], [-0.02, -0.02, -0.07], [-2.71, -2.36, -1.48], [-0.03, -0.02, 0.01], [0.0, 0.0, 0.02], [-0.01, 0.01, 0.0], [0.0, 0.0, 0.0], [0.01, 0.01, 0.0], [0.0, -0.01, 0.02], [0.0, 0.0, 0.0], [0.0, 0.0, 0.0], [0.0, -0.01, 0.0], [0.01, 0.0, 0.01], [-0.01, 0.0, 0.0], [0.0, -0.01, 0.0], [0.0, 0.0, 0.01], [2.78, 2.42, 1.5], [-0.01, 0.0, 0.02]]}

NC[C@H](O)C(=O)CO

{"atoms": ["N", "C", "C", "O", "C", "O", "C", "O", "H", "H", "H", "H", "H", "H", "H", "H", "H"],
 "positions": [[-0.79, 1.67, -0.99], [-0.6, 1.58, 0.46], [0.44, 0.5, 0.72], [1.62, 0.75, -0.01], [-0.12, -0.88, 0.41], [-1.26, -1.18, 0.69], [0.79, -1.89, -0.24], [0.15, -3.13, -0.36], [-1.15, 2.57, -1.26], [-1.47, 0.98, -1.3], [-0.19, 2.53, 0.81], [-1.51, 1.36, 1.01], [0.71, 0.5, 1.78], [1.25, 1.2, -1.01], [1.7, -1.97, 0.36], [1.09, -1.5, -1.22], [-0.74, -3.01, -0.01]],
 "forces": [[0.04, -0.01, 0.0], [-0.06, 0.05, 0.05], [0.12, 0.07, -0.34], [-1.22, 1.73, -3.98], [0.05, 0.04, 0.0], [-0.09, -0.03, 0.01], [0.03, -0.01, -0.02], [0.0, 0.0, 0.0], [0.01, 0.02, -0.01], [0.02, -0.01, -0.01], [0.0, -0.03, -0.01], [-0.02, 0.0, -0.03], [0.02, 0.03, 0.02], [1.11, -1.86, 4.3], [-0.01, 0.01, -0.01], [0.0, 0.01, 0.02], [-0.01, 0.0, 0.0]]}

C#CC=C=CO

{"atoms": ["C", "C", "C", "C", "C", "O", "H", "H", "H", "H"],
 "positions": [[-0.1, -2.8, 0.6], [0.33, -1.73, 0.22], [0.88, -0.49, -0.22], [0.16, 0.59, -0.41], [-0.54, 1.68, -0.62], [-0.81, 2.65, 0.31], [-0.49, -3.73, 0.93], [1.95, -0.47, -0.39], [-0.94, 1.89, -1.5], [-0.41, 2.39, 1.15]],
 "forces": [[-0.01, -0.04, 0.01], [0.02, 0.03, 0.0], [-0.01, 0.02, -0.01], [0.06, -0.06, 0.08], [1.54, -0.8, 3.32], [0.02, 0.0, 0.07], [0.0, 0.01, 0.0], [0.0, 0.0, 0.0], [-1.6, 0.82, -3.48], [0.0, 0.01, 0.02]]}